## Proton affinities of C=C(C(=O)NC(N)=O)c1nocc1F (calculated, isolated molecules, 298.15 K, machine-learned potential, ±0.6 kcal/mol)

{"ion_formed": "C=C(C(=O)NC(N)=[OH+])c1nocc1F", "atom": "O", "proton_affinity_kcal_per_mol": 217.0}
{"ion_formed": "C=C(C(=[OH+])NC(N)=O)c1nocc1F", "atom": "O", "proton_affinity_kcal_per_mol": 215.5}
{"ion_formed": "C=C(C(=O)NC(N)=O)c1[nH+]occ1F", "atom": "N", "proton_affinity_kcal_per_mol": 205.2}